# Calculated conformers (isolated molecules, atoms numbered as in the SMILES, hydrogens last, ±0.004 eV)

## OC[C@@H]1N[C@H]2OCCC[C@H]2CO1

conformer  shape                                                                                                                                                                   energy above the lowest (eV)
1          H13-O1-C2-C3 57°; O1-C2-C3-N4 62°; C2 on C3 equatorial; O6 on C5 axial; C9 on C10 equatorial; N4 on C5 equatorial; C11 on C10 axial                                     0.000
2          H13-O1-C2-C3 -48°; O1-C2-C3-N4 178°; C2 on C3 equatorial; O6 on C5 axial; C9 on C10 equatorial; N4 on C5 equatorial; C11 on C10 axial; hydrogen bond O1-H···O12 2.22 Å  0.038
3          H13-O1-C2-C3 180°; O1-C2-C3-N4 52°; C2 on C3 equatorial; O6 on C5 axial; C9 on C10 equatorial; N4 on C5 equatorial; C11 on C10 axial                                    0.134
4          H13-O1-C2-C3 -86°; O1-C2-C3-N4 43°; C2 on C3 equatorial; O6 on C5 axial; C9 on C10 equatorial; N4 on C5 equatorial; C11 on C10 axial                                    0.140
5          H13-O1-C2-C3 -176°; O1-C2-C3-N4 -168°; C2 on C3 equatorial; O6 on C5 axial; C9 on C10 equatorial; N4 on C5 equatorial; C11 on C10 axial                                 0.208

## OC[C@@H]1N[C@@H]2SCC[C@H]2S1

conformer  shape                                                               energy above the lowest (eV)
1          H11-O1-C2-C3 59°; O1-C2-C3-N4 59°                                   0.000
2          H11-O1-C2-C3 -67°; O1-C2-C3-N4 179°                                 0.120
3          H11-O1-C2-C3 179°; O1-C2-C3-N4 52°; hydrogen bond N4-H···O1 2.21 Å  0.137
4          H11-O1-C2-C3 -51°; O1-C2-C3-N4 50°; hydrogen bond O1-H···N4 2.25 Å  0.187
5          H11-O1-C2-C3 -170°; O1-C2-C3-N4 -173°                               0.203

## OC[C@@H]1N[C@H]2SCC[C@H]2S1

conformer  shape                                energy above the lowest (eV)
1          H11-O1-C2-C3 57°; O1-C2-C3-N4 56°    0.000
2          H11-O1-C2-C3 44°; O1-C2-C3-N4 -67°   0.107
3          H11-O1-C2-C3 -178°; O1-C2-C3-N4 51°  0.145
4          H11-O1-C2-C3 -70°; O1-C2-C3-N4 177°  0.145
5          H11-O1-C2-C3 69°; O1-C2-C3-N4 179°   0.186

## OC[C@@H]1O[C@H](C(F)(F)F)Cc2onnc21

conformer  shape                                                  energy above the lowest (eV)
1          H16-O1-C2-C3 60°; O1-C2-C3-O4 -64°; O4-C5-C6-F7 -60°   0.000
2          H16-O1-C2-C3 -59°; O1-C2-C3-O4 60°; O4-C5-C6-F7 -60°   0.013
3          H16-O1-C2-C3 -64°; O1-C2-C3-O4 -173°; O4-C5-C6-F7 61°  0.024
4          H16-O1-C2-C3 77°; O1-C2-C3-O4 69°; O4-C5-C6-F7 62°     0.080
5          H16-O1-C2-C3 170°; O1-C2-C3-O4 -73°; O4-C5-C6-F7 62°   0.104

## OC[C@@H]1OC[C@@H](C(F)F)c2nnoc2[C@H]1C(F)F

conformer  shape                                                                           energy above the lowest (eV)
1          H19-O1-C2-C3 55°; O1-C2-C3-O4 -56°; C5-C6-C7-F8 -59°; C14-C15-C16-F17 79°       0.000
2          H19-O1-C2-C3 -64°; O1-C2-C3-O4 68°; C5-C6-C7-F8 -62°; C14-C15-C16-F17 -57°      0.055
3          H19-O1-C2-C3 169°; O1-C2-C3-O4 84°; C5-C6-C7-F8 -56°; C14-C15-C16-F17 -172°     0.057
4          H19-O1-C2-C3 -176°; O1-C2-C3-O4 -166°; C5-C6-C7-F8 -56°; C14-C15-C16-F17 -171°  0.065
5          H19-O1-C2-C3 52°; O1-C2-C3-O4 -54°; C5-C6-C7-F8 -61°; C14-C15-C16-F17 -61°      0.095

## OC[C@@H]1OC[C@H](C(F)F)c2nnoc2[C@@H]1C(F)F

conformer  shape                                                                         energy above the lowest (eV)
1          H19-O1-C2-C3 64°; O1-C2-C3-O4 -66°; C5-C6-C7-F8 -63°; C14-C15-C16-F17 164°    0.000
2          H19-O1-C2-C3 -164°; O1-C2-C3-O4 -180°; C5-C6-C7-F8 -62°; C14-C15-C16-F17 48°  0.052
3          H19-O1-C2-C3 -158°; O1-C2-C3-O4 -179°; C5-C6-C7-F8 171°; C14-C15-C16-F17 48°  0.109
4          H19-O1-C2-C3 -50°; O1-C2-C3-O4 52°; C5-C6-C7-F8 -54°; C14-C15-C16-F17 59°     0.130
5          H19-O1-C2-C3 -49°; O1-C2-C3-O4 48°; C5-C6-C7-F8 61°; C14-C15-C16-F17 -77°     0.175